## Enthalpies of isomers (computed, gas phase, 298.15 K)

### C15H22N2O2S2 (±0.3 kcal/mol)

| isomer | enthalpy above the lowest of these (kcal/mol) |
| --- | --- |
| O=S(=O)(N[C@H]1CSCCC[C@@H]2CCN[C@H]21)c1ccccc1 | 0.0 |
| O=S(=O)(N[C@H]1CSCCC[C@@H]2CCN[C@@H]21)c1ccccc1 | 2.0 |
| O=S(=O)(N[C@H]1CSCCC[C@H]2CCN[C@@H]21)c1ccccc1 | 2.1 |
| O=S(=O)(N[C@H]1CSCCC[C@H]2CCN[C@H]21)c1ccccc1 | 4.0 |

### C6H11NO (±0.18 kcal/mol)

| isomer | enthalpy above the lowest of these (kcal/mol) |
| --- | --- |
| N/C(=C\CO)C1CC1 | 0.0 |
| N/C(=C/CO)C1CC1 | 2.7 |

### C9H17NO2 (±0.2 kcal/mol)

| isomer | enthalpy above the lowest of these (kcal/mol) |
| --- | --- |
| CC(=O)O[C@H]1CCCC[C@H]1CN | 0.0 |
| CC(=O)O[C@H]1CCCC[C@@H]1CN | 0.3 |

### C8H17N2OP (±0.5 kcal/mol)

| isomer | enthalpy above the lowest of these (kcal/mol) |
| --- | --- |
| C=CC[C@H](N)C(=O)NCP(C)C | 0.0 |
| CC(=O)N/C=C\N(C)CP(C)C | 8.3 |
| CP(C)CNC(=O)[C@H](N)C1CC1 | 8.4 |

### C8H12O4S (±0.2 kcal/mol)

| isomer | enthalpy above the lowest of these (kcal/mol) |
| --- | --- |
| C=CO[C@H](/C=C/S(C)(=O)=O)[C@H]1CO1 | 0.0 |
| C=CO[C@H](/C=C\S(C)(=O)=O)[C@@H]1CO1 | 0.2 |
| C=CO[C@H](/C=C/S(C)(=O)=O)[C@@H]1CO1 | 0.6 |
| C=CO[C@H](/C=C\S(C)(=O)=O)[C@H]1CO1 | 1.8 |

### C9H11NO (±0.2 kcal/mol)

| isomer | enthalpy above the lowest of these (kcal/mol) |
| --- | --- |
| C=C/C=C/[C@H](CC#N)OC=C | 0.0 |
| C=C/C=C\[C@H](CC#N)OC=C | 1.0 |

### C12H11ClN2O (±0.7 kcal/mol)

| isomer | enthalpy above the lowest of these (kcal/mol) |
| --- | --- |
| OCCc1nccc(-c2ccc(Cl)cc2)n1 | 0.0 |
| COc1ccc(-c2nccc(CCl)n2)cc1 | 8.5 |

### C10H19N (±0.2 kcal/mol)

| isomer | enthalpy above the lowest of these (kcal/mol) |
| --- | --- |
| CN(C)[C@H]1CC[C@@H]1C1CCC1 | 0.0 |
| CN(C)[C@H]1CC[C@H]1C1CCC1 | 1.0 |